Computed conformers of CC(=O)[C@H]1CC[C@H](O[C@@H](Cc2ccns2)OC(F)(F)F)O1 (gas phase, atoms numbered as in the SMILES, hydrogens last, machine-learned potential, ±0.1 kcal/mol)

conformer,shape,relative energy (kcal/mol)
1,C1-C2-C4-C5 -84°; C6-C7-O8-C9 -174°; C7-O8-C9-C10 158°; O8-C9-C10-C11 -65°; C9-C10-C11-C12 -83°,0.00
2,C1-C2-C4-C5 65°; C6-C7-O8-C9 -180°; C7-O8-C9-C10 137°; O8-C9-C10-C11 -64°; C9-C10-C11-C12 -64°,1.65
3,C1-C2-C4-C5 -160°; C6-C7-O8-C9 176°; C7-O8-C9-C10 154°; O8-C9-C10-C11 -71°; C9-C10-C11-C12 -83°,2.26
4,C1-C2-C4-C5 89°; C6-C7-O8-C9 179°; C7-O8-C9-C10 112°; O8-C9-C10-C11 57°; C9-C10-C11-C12 128°,3.57
5,C1-C2-C4-C5 89°; C6-C7-O8-C9 179°; C7-O8-C9-C10 115°; O8-C9-C10-C11 -176°; C9-C10-C11-C12 87°,3.93